**Computed heats of reaction (gas phase, 298.15 K, ±3 kJ/mol)**

reaction	reaction enthalpy (kJ/mol)	ΔG (kJ/mol)	log10 K
C=C(C)c1ccccn1 + BrBr ⇌ CC(Br)(CBr)c1ccccn1	-111.6	-62.6	11.0
C=C(C)c1ccccn1 + O ⇌ CC(C)(O)c1ccccn1	-56.2	-7.8	1.4